Effects of one substituent (calculated, gas phase, 298.15 K, from a machine-learned potential, ±2 kJ/mol)

Bond dissociation enthalpy:

{"substituent": "methoxy", "molecule": "COc1cccc(NC(=O)CC(C)(C)C)c1", "product": "COc1[c]ccc(NC(=O)CC(C)(C)C)c1 + [H]", "bond_dissociation_enthalpy_kj_per_mol": 477.7}
{"substituent": "hydroxy", "molecule": "CC(C)(C)CC(=O)Nc1cccc(O)c1", "product": "CC(C)(C)CC(=O)Nc1cc[c]c(O)c1 + [H]", "bond_dissociation_enthalpy_kj_per_mol": 480.3}
{"substituent": "H", "molecule": "CC(C)(C)CC(=O)Nc1ccccc1", "product": "CC(C)(C)CC(=O)Nc1cc[c]cc1 + [H]", "bond_dissociation_enthalpy_kj_per_mol": 474.5}
{"substituent": "mercapto", "molecule": "CC(C)(C)CC(=O)Nc1cccc(S)c1", "product": "CC(C)(C)CC(=O)Nc1cc[c]c(S)c1 + [H]", "bond_dissociation_enthalpy_kj_per_mol": 477.1}
{"substituent": "acetamido", "molecule": "CC(=O)Nc1cccc(NC(=O)CC(C)(C)C)c1", "product": "CC(=O)Nc1[c]ccc(NC(=O)CC(C)(C)C)c1 + [H]", "bond_dissociation_enthalpy_kj_per_mol": 475.8}
{"substituent": "bromo", "molecule": "CC(C)(C)CC(=O)Nc1cccc(Br)c1", "product": "CC(C)(C)CC(=O)Nc1cc[c]c(Br)c1 + [H]", "bond_dissociation_enthalpy_kj_per_mol": 480.2}
{"substituent": "cyclopropyl", "molecule": "CC(C)(C)CC(=O)Nc1cccc(C2CC2)c1", "product": "CC(C)(C)CC(=O)Nc1cc[c]c(C2CC2)c1 + [H]", "bond_dissociation_enthalpy_kj_per_mol": 471.9}
{"substituent": "acetoxy", "molecule": "CC(=O)Oc1cccc(NC(=O)CC(C)(C)C)c1", "product": "CC(=O)Oc1[c]ccc(NC(=O)CC(C)(C)C)c1 + [H]", "bond_dissociation_enthalpy_kj_per_mol": 478.5}
{"substituent": "isopropyl", "molecule": "CC(C)c1cccc(NC(=O)CC(C)(C)C)c1", "product": "CC(C)c1[c]ccc(NC(=O)CC(C)(C)C)c1 + [H]", "bond_dissociation_enthalpy_kj_per_mol": 473.0}
{"substituent": "ethynyl", "molecule": "C#Cc1cccc(NC(=O)CC(C)(C)C)c1", "product": "C#Cc1[c]ccc(NC(=O)CC(C)(C)C)c1 + [H]", "bond_dissociation_enthalpy_kj_per_mol": 479.8}
{"substituent": "aminomethyl", "molecule": "CC(C)(C)CC(=O)Nc1cccc(CN)c1", "product": "CC(C)(C)CC(=O)Nc1cc[c]c(CN)c1 + [H]", "bond_dissociation_enthalpy_kj_per_mol": 473.9}
{"substituent": "formyl", "molecule": "CC(C)(C)CC(=O)Nc1cccc(C=O)c1", "product": "CC(C)(C)CC(=O)Nc1cc[c]c(C=O)c1 + [H]", "bond_dissociation_enthalpy_kj_per_mol": 477.6}

{"substituent": "hydroxy", "molecule": "C#CCC(N)CO", "product": "C#CC[C](N)CO + [H]", "bond_dissociation_enthalpy_kj_per_mol": 389.7}
{"substituent": "aminomethyl", "molecule": "C#CCC(N)CCN", "product": "C#CC[C](N)CCN + [H]", "bond_dissociation_enthalpy_kj_per_mol": 383.5}
{"substituent": "ethyl", "molecule": "C#CCC(N)CCC", "product": "C#CC[C](N)CCC + [H]", "bond_dissociation_enthalpy_kj_per_mol": 384.5}
{"substituent": "fluoro", "molecule": "C#CCC(N)CF", "product": "C#CC[C](N)CF + [H]", "bond_dissociation_enthalpy_kj_per_mol": 384.0}
{"substituent": "carboxy", "molecule": "C#CCC(N)CC(=O)O", "product": "C#CC[C](N)CC(=O)O + [H]", "bond_dissociation_enthalpy_kj_per_mol": 386.7}
{"substituent": "acetyl", "molecule": "C#CCC(N)CC(C)=O", "product": "C#CC[C](N)CC(C)=O + [H]", "bond_dissociation_enthalpy_kj_per_mol": 384.3}
{"substituent": "cyano", "molecule": "C#CCC(N)CC#N", "product": "C#CC[C](N)CC#N + [H]", "bond_dissociation_enthalpy_kj_per_mol": 388.4}
{"substituent": "acetoxy", "molecule": "C#CCC(N)COC(C)=O", "product": "C#CC[C](N)COC(C)=O + [H]", "bond_dissociation_enthalpy_kj_per_mol": 380.0}
{"substituent": "amino", "molecule": "C#CCC(N)CN", "product": "C#CC[C](N)CN + [H]", "bond_dissociation_enthalpy_kj_per_mol": 380.0}
{"substituent": "cyclopropyl", "molecule": "C#CCC(N)CC1CC1", "product": "C#CC[C](N)CC1CC1 + [H]", "bond_dissociation_enthalpy_kj_per_mol": 383.9}
{"substituent": "nitro", "molecule": "C#CCC(N)C[N+](=O)[O-]", "product": "C#CC[C](N)C[N+](=O)[O-] + [H]", "bond_dissociation_enthalpy_kj_per_mol": 374.0}
{"substituent": "methoxycarbonyl", "molecule": "C#CCC(N)CC(=O)OC", "product": "C#CC[C](N)CC(=O)OC + [H]", "bond_dissociation_enthalpy_kj_per_mol": 384.4}

Deprotonation enthalpy:

{"substituent": "chloro", "molecule": "NC(Cl)C(=O)OCC(=O)O", "product": "N[C-](Cl)C(=O)OCC(=O)O", "deprotonation_enthalpy_kj_per_mol": 1451.7}
{"substituent": "carbamoyl", "molecule": "NC(=O)C(N)C(=O)OCC(=O)O", "product": "NC(=O)[C-](N)C(=O)OCC(=O)O", "deprotonation_enthalpy_kj_per_mol": 1396.6}
{"substituent": "methoxy", "molecule": "COC(N)C(=O)OCC(=O)O", "product": "CO[C-](N)C(=O)OCC(=O)O", "deprotonation_enthalpy_kj_per_mol": 1466.1}
{"substituent": "methylthio", "molecule": "CSC(N)C(=O)OCC(=O)O", "product": "CS[C-](N)C(=O)OCC(=O)O", "deprotonation_enthalpy_kj_per_mol": 1441.1}
{"substituent": "acetyl", "molecule": "CC(=O)C(N)C(=O)OCC(=O)O", "product": "CC(=O)[C-](N)C(=O)OCC(=O)O", "deprotonation_enthalpy_kj_per_mol": 1418.6}
{"substituent": "phenyl", "molecule": "NC(C(=O)OCC(=O)O)c1ccccc1", "product": "N[C-](C(=O)OCC(=O)O)c1ccccc1", "deprotonation_enthalpy_kj_per_mol": 1408.9}
{"substituent": "hydroxy", "molecule": "NC(O)C(=O)OCC(=O)O", "product": "N[C-](O)C(=O)OCC(=O)O", "deprotonation_enthalpy_kj_per_mol": 1456.3}
{"substituent": "amino", "molecule": "NC(N)C(=O)OCC(=O)O", "product": "N[C-](N)C(=O)OCC(=O)O", "deprotonation_enthalpy_kj_per_mol": 1462.7}
{"substituent": "cyano", "molecule": "N#CC(N)C(=O)OCC(=O)O", "product": "N#C[C-](N)C(=O)OCC(=O)O", "deprotonation_enthalpy_kj_per_mol": 1363.8}
{"substituent": "methoxycarbonyl", "molecule": "COC(=O)C(N)C(=O)OCC(=O)O", "product": "COC(=O)[C-](N)C(=O)OCC(=O)O", "deprotonation_enthalpy_kj_per_mol": 1386.2}
{"substituent": "bromo", "molecule": "NC(Br)C(=O)OCC(=O)O", "product": "N[C-](Br)C(=O)OCC(=O)O", "deprotonation_enthalpy_kj_per_mol": 1448.3}
{"substituent": "acetamido", "molecule": "CC(=O)NC(N)C(=O)OCC(=O)O", "product": "CC(=O)N[C-](N)C(=O)OCC(=O)O", "deprotonation_enthalpy_kj_per_mol": 1425.4}